# Reaction energies (calculated, gas phase, 298.15 K, machine-learned potential, ±0.02 eV)

reaction: reaction enthalpy (eV)
- COC(=N)CS + [H][H] (hydrogen) → COC(N)CS: -0.598
- COC(=O)C(=N)CC=O + O (water) → CO (methanol) + N=C(CC=O)C(=O)O: 0.169
- COC(=O)C(C)=N + ClCl (chlorine) → CC(=N)C(=O)OCCl + Cl (hydrogen chloride): -1.130
- COC(=O)CC=N + O (water) → CO (methanol) + N=CCC(=O)O: 0.187
- COC(C)=N + [H][H] (hydrogen) → COC(C)N: -0.523
- COCC(=N)CCCO + [H][H] (hydrogen) → COCC(N)CCCO: -0.772
- COCC(=N)SC + OO (hydrogen peroxide) → COCC(=N)S(C)=O + O (water): -2.081
- COCC(C)=N + C (methane) → CC=N + CCOC: 0.329
- COCCC(=N)[SiH3] + C (methane) → CCCOC + N=C[SiH3]: 0.430
- CP(C)C(=N)CCl + [H][H] (hydrogen) → CP(C)C(N)CCl: -1.053
- CP(C)C(=N)CF + C (methane) → CCF + CP(C)C=N: 0.227
- CP(C)CC(=N)C(F)F + ClCl (chlorine) → CP(C)C(Cl)C(=N)C(F)F + Cl (hydrogen chloride): -1.137